# Calculated bond strengths (isolated molecules, 298.15 K, machine-learned potential, ±0.6 kcal/mol)

## O=[N+]([O-])CCC(CCl)C1CC1

| bond | radicals formed | bond dissociation enthalpy (kcal/mol) |
| --- | --- | --- |
| C-N | O=[N+][O-] + [CH2]CC(CCl)C1CC1 | 63.0 |
| C-Cl | [CH2]C(CC[N+](=O)[O-])C1CC1 + [Cl] | 85.6 |
| C-C | O=[N+]([O-])CC[CH]C1CC1 + [CH2]Cl | 86.5 |
| C-C | [CH2]C[N+](=O)[O-] + ClC[CH]C1CC1 | 87.6 |
| C-C | [CH2][N+](=O)[O-] + [CH2]C(CCl)C1CC1 | 92.0 |
| C-H | O=[N+]([O-])CC[C](CCl)C1CC1 + [H] | 95.0 |
| C-H | O=[N+]([O-])[CH]CC(CCl)C1CC1 + [H] | 96.4 |
| C-C | O=[N+]([O-])CC[CH]CCl + [CH]1CC1 | 98.1 |
| C-H | O=[N+]([O-])CCC([CH]Cl)C1CC1 + [H] | 98.3 |
| C-H | O=[N+]([O-])C[CH]C(CCl)C1CC1 + [H] | 100.1 |
| C-H | O=[N+]([O-])CCC(CCl)[C]1CC1 + [H] | 107.2 |
| C-H | O=[N+]([O-])CCC(CCl)C1[CH]C1 + [H] | 109.2 |

## OCC(CCCl)Cc1ccccc1

| bond | radicals formed | bond dissociation enthalpy (kcal/mol) |
| --- | --- | --- |
| C-C | OC[CH]CCCl + [CH2]c1ccccc1 | 77.8 |
| C-Cl | [CH2]CC(CO)Cc1ccccc1 + [Cl] | 85.5 |
| C-C | [CH2]O + ClCC[CH]Cc1ccccc1 | 86.5 |
| C-C | [CH2]C(CO)Cc1ccccc1 + [CH2]Cl | 88.8 |
| C-C | OC[CH]Cc1ccccc1 + [CH2]CCl | 89.3 |
| C-H | OCC([CH]c1ccccc1)CCCl + [H] | 89.5 |
| C-H | O[CH]C(CCCl)Cc1ccccc1 + [H] | 95.1 |
| C-O | [OH] + [CH2]C(CCCl)Cc1ccccc1 | 95.4 |
| C-H | OCC(C[CH]Cl)Cc1ccccc1 + [H] | 97.1 |
| C-H | OC[C](CCCl)Cc1ccccc1 + [H] | 97.3 |
| C-H | OCC([CH]CCl)Cc1ccccc1 + [H] | 99.0 |
| C-C | [CH2]C(CO)CCCl + [c]1ccccc1 | 103.3 |
| O-H | [O]CC(CCCl)Cc1ccccc1 + [H] | 105.5 |
| C-H | OCC(CCCl)Cc1[c]cccc1 + [H] | 112.5 |
| C-H | OCC(CCCl)Cc1c[c]ccc1 + [H] | 112.5 |
| C-H | OCC(CCCl)Cc1cc[c]cc1 + [H] | 112.9 |

## OCC(CCCl)c1ccccc1

| bond | radicals formed | bond dissociation enthalpy (kcal/mol) |
| --- | --- | --- |
| C-C | [CH2]O + ClCC[CH]c1ccccc1 | 76.3 |
| C-C | OC[CH]c1ccccc1 + [CH2]CCl | 79.5 |
| C-Cl | [CH2]CC(CO)c1ccccc1 + [Cl] | 85.6 |
| C-C | [CH2]C(CO)c1ccccc1 + [CH2]Cl | 89.2 |
| C-H | OC[C](CCCl)c1ccccc1 + [H] | 90.8 |
| C-O | [OH] + [CH2]C(CCCl)c1ccccc1 | 94.9 |
| C-H | O[CH]C(CCCl)c1ccccc1 + [H] | 96.0 |
| C-H | OCC(C[CH]Cl)c1ccccc1 + [H] | 98.0 |
| C-H | OCC([CH]CCl)c1ccccc1 + [H] | 98.6 |
| C-C | OC[CH]CCCl + [c]1ccccc1 | 103.4 |
| O-H | [O]CC(CCCl)c1ccccc1 + [H] | 105.5 |
| C-H | OCC(CCCl)c1c[c]ccc1 + [H] | 112.7 |
| C-H | OCC(CCCl)c1cc[c]cc1 + [H] | 113.0 |
| C-H | OCC(CCCl)c1[c]cccc1 + [H] | 113.3 |

## OCCCC(CF)Cc1ccccc1

| bond | radicals formed | bond dissociation enthalpy (kcal/mol) |
| --- | --- | --- |
| C-C | OCCC[CH]CF + [CH2]c1ccccc1 | 77.2 |
| C-C | [CH2]O + [CH2]CC(CF)Cc1ccccc1 | 85.8 |
| C-C | OCCC[CH]Cc1ccccc1 + [CH2]F | 88.5 |
| C-H | OCCCC([CH]c1ccccc1)CF + [H] | 88.9 |
| C-C | [CH2]CCO + FC[CH]Cc1ccccc1 | 89.0 |
| C-C | [CH2]CO + [CH2]C(CF)Cc1ccccc1 | 89.3 |
| C-O | [OH] + [CH2]CCC(CF)Cc1ccccc1 | 93.9 |
| C-H | O[CH]CCC(CF)Cc1ccccc1 + [H] | 94.5 |
| C-H | OCC[CH]C(CF)Cc1ccccc1 + [H] | 97.0 |
| C-H | OCCC[C](CF)Cc1ccccc1 + [H] | 97.8 |
| C-H | OC[CH]CC(CF)Cc1ccccc1 + [H] | 99.3 |
| C-H | OCCCC([CH]F)Cc1ccccc1 + [H] | 99.8 |
| C-C | [CH2]C(CF)CCCO + [c]1ccccc1 | 103.4 |
| O-H | [O]CCCC(CF)Cc1ccccc1 + [H] | 104.3 |
| C-H | OCCCC(CF)Cc1[c]cccc1 + [H] | 111.7 |
| C-H | OCCCC(CF)Cc1c[c]ccc1 + [H] | 112.2 |
| C-H | OCCCC(CF)Cc1cc[c]cc1 + [H] | 112.8 |
| C-F | [CH2]C(CCCO)Cc1ccccc1 + [F] | 113.5 |